Bond lengths and angles, calculated (gas phase, atoms numbered as in the SMILES, hydrogens last)

**CC(=O)O[C@@H](CO)OC(F)(F)F**

bond	length (Å)
C1-C2	1.494
C2=O3	1.197
C2-O4	1.370
O4-C5	1.407
C5-C6	1.511
C6-O7	1.405
C5-O8	1.425
O8-C9	1.348
C9-F10	1.320
C9-F11	1.334
C9-F12	1.331
C1-H13	1.089
C1-H14	1.086
C1-H15	1.084
C5-H16	1.086
C6-H17	1.087
C6-H18	1.093
O7-H19	0.960

angle	value (degrees)
C1-C2-O3	126.5
C1-C2-O4	110.1
O3-C2-O4	123.5
C2-O4-C5	117.0
O4-C5-C6	108.1
O4-C5-O8	109.3
C6-C5-O8	105.5
C5-C6-O7	111.5
C5-O8-C9	117.2
O8-C9-F10	107.7
O8-C9-F11	112.4
O8-C9-F12	112.5
F10-C9-F11	108.3
F10-C9-F12	108.6

**CC(=O)O[C@@H](CO)[Si](C)(C)C**

bond	length (Å)
C1-C2	1.499
C2=O3	1.209
C2-O4	1.337
O4-C5	1.464
C5-C6	1.524
C6-O7	1.410
C5-Si8	1.900
Si8-C9	1.866
Si8-C10	1.865
Si8-C11	1.863
C1-H12	1.084
C1-H13	1.088
C1-H14	1.088
C5-H15	1.094
C6-H16	1.097
C6-H17	1.092
O7-H18	0.965
C9-H19	1.090
C9-H20	1.091
C9-H21	1.091
C10-H22	1.091
C10-H23	1.091
C10-H24	1.091
C11-H25	1.091
C11-H26	1.091
C11-H27	1.090

angle	value (degrees)
C1-C2-O3	124.7
C1-C2-O4	111.1
O3-C2-O4	124.2
C2-O4-C5	118.0
O4-C5-C6	112.2
O4-C5-Si8	104.6
C6-C5-Si8	113.7
C5-C6-O7	114.9
C5-Si8-C9	107.8
C5-Si8-C10	108.4
C5-Si8-C11	108.4
C9-Si8-C10	110.9
C9-Si8-C11	110.5
C10-Si8-C11	110.8

**CC(=O)O[C@@H](CO)c1ccc(C#N)cc1**

bond	length (Å)
C1-C2	1.497
C2=O3	1.208
C2-O4	1.340
O4-C5	1.448
C5-C6	1.531
C6-O7	1.404
C5-C8	1.503
C8:C9	1.394
C9:C10	1.386
C10:C11	1.396
C11-C12	1.435
C12#N13	1.158
C11:C14	1.395
C14:C15	1.387
C15:C8	1.394
C1-H16	1.087
C1-H17	1.088
C1-H18	1.084
C5-H19	1.091
C6-H20	1.097
C6-H21	1.089
O7-H22	0.965
C9-H23	1.082
C10-H24	1.080
C14-H25	1.080
C15-H26	1.080

angle	value (degrees)
C1-C2-O3	125.0
C1-C2-O4	111.1
O3-C2-O4	123.9
C2-O4-C5	118.0
O4-C5-C6	111.9
O4-C5-C8	106.1
C6-C5-C8	110.8
C5-C6-O7	114.3
C5-C8-C9	119.2
C5-C8-C15	121.2
C9-C8-C15	119.5
C8-C9-C10	120.6
C9-C10-C11	119.6
C10-C11-C12	119.9